Distorted molecules, computed positions (Å) and forces (eV/Å, ±0.009). Atoms in the order of the SMILES, hydrogens last

# O=CN(CS)COc1ccccc1

Energy above the relaxed shape: 5.263 eV

O1: at (0.042, 3.318, -1.315); force (-0.689, -1.385, 1.210)
C2: at (-0.516, 2.238, -1.069); force (2.112, 0.091, -3.504)
N3: at (-0.040, 1.035, -1.609); force (-3.582, 0.186, 3.750)
C4: at (1.240, 0.886, -2.121); force (-1.252, 7.502, -0.457)
S5: at (1.197, 1.333, -3.807); force (0.953, -2.094, -3.191)
C6: at (-0.878, -0.219, -1.435); force (2.443, 5.134, -4.454)
O7: at (-0.353, -1.168, -0.826); force (5.148, -6.790, 7.040)
C8: at (-0.069, -1.184, 0.618); force (-3.423, 2.200, -0.674)
C9: at (-0.863, -0.161, 1.460); force (-0.437, -0.219, -16.011)
C10: at (-0.771, -0.233, 2.640); force (-0.037, 1.338, 15.782)
C11: at (0.029, -1.209, 3.284); force (0.579, -1.785, 3.817)
C12: at (0.628, -2.293, 2.728); force (-1.653, 3.302, -6.187)
C13: at (0.556, -2.226, 1.213); force (-1.435, 2.696, 3.206)
H14: at (-1.533, 2.116, -0.767); force (-0.791, 0.213, 0.933)
H15: at (1.902, 1.628, -1.684); force (0.098, -0.252, 0.611)
H16: at (1.537, -0.005, -1.967); force (2.477, -6.334, 0.566)
H17: at (0.860, 2.577, -3.818); force (-0.349, 1.356, 0.824)
H18: at (-1.811, -0.023, -1.205); force (-4.654, 1.878, 1.595)
H19: at (-0.892, -0.621, -2.388); force (-0.571, -0.252, -2.638)
H20: at (-1.548, 0.558, 0.933); force (1.037, -0.831, 0.502)
H21: at (-1.327, 0.548, 3.414); force (1.389, -2.115, -2.197)
H22: at (0.069, -1.235, 4.388); force (-0.184, 0.595, -0.571)
H23: at (1.249, -3.078, 2.914); force (1.250, -1.713, 2.225)
H24: at (0.976, -2.960, 0.686); force (1.569, -2.722, -2.179)

Bond to hydrogen, length, relaxed length, force on H away from its neighbour:
C2–H14 1.068 1.100 0.993
C4–H15 1.086 1.084 0.133
C4–H16 0.952 1.086 6.794
S5–H17 1.289 1.338 1.393
C6–H18 0.981 1.091 5.177
C6–H19 1.034 1.089 2.536
C9–H20 1.124 1.079 -1.399
C10–H21 1.232 1.081 -3.347
C11–H22 1.105 1.080 -0.591
C12–H23 1.018 1.082 2.490
C13–H24 0.996 1.081 3.819

# CC[C@H]1C=C[C@@H](c2ccc(C)cc2)C=C1

Energy above the relaxed shape: 2.183 eV

C1: at (3.208, 0.014, 0.749); force (2.348, -0.837, -2.880)
C2: at (3.181, 0.867, 1.919); force (-2.856, 0.690, 1.431)
C3: at (1.675, 1.452, 2.240); force (3.604, -5.625, 5.306)
C4: at (1.189, 2.174, 1.202); force (-2.875, 3.919, -5.246)
C5: at (0.001, 2.025, 0.545); force (0.840, -2.448, 3.104)
C6: at (-0.944, 0.846, 1.042); force (0.164, 2.354, -3.819)
C7: at (-1.353, 0.014, -0.174); force (2.743, 0.171, -0.490)
C8: at (-0.390, -0.661, -1.003); force (0.873, 1.568, 3.366)
C9: at (-0.757, -1.380, -2.051); force (-0.174, -2.292, -3.006)
C10: at (-2.136, -1.425, -2.468); force (1.213, -1.049, -0.905)
C11: at (-2.568, -2.199, -3.693); force (4.097, -1.984, 0.077)
C12: at (-3.049, -0.758, -1.730); force (-1.104, 0.191, -0.017)
C13: at (-2.595, -0.023, -0.618); force (-4.842, 0.969, 0.475)
C14: at (-0.377, 0.035, 2.037); force (3.651, -2.828, 3.731)
C15: at (0.865, 0.186, 2.624); force (-2.658, 1.774, -1.804)
H16: at (2.875, 0.476, -0.193); force (-0.060, 0.381, 0.465)
H17: at (2.643, -0.870, 0.797); force (-0.803, -1.257, 0.503)
H18: at (4.273, -0.310, 0.482); force (-1.256, 0.342, 0.562)
H19: at (3.777, 1.688, 1.772); force (1.545, 2.178, -0.435)
H20: at (3.548, 0.409, 2.817); force (0.015, -0.554, 0.430)
H21: at (1.817, 1.984, 3.212); force (-0.095, 0.228, -0.830)
H22: at (1.820, 2.995, 0.819); force (-0.175, -0.310, 0.305)
H23: at (-0.339, 2.672, -0.214); force (-0.230, 0.485, -0.815)
H24: at (-1.823, 1.312, 1.418); force (-1.078, 0.377, 0.262)
H25: at (0.643, -0.596, -0.656); force (-0.155, -0.223, -0.304)
H26: at (0.030, -2.019, -2.592); force (-1.381, 1.166, 0.629)
H27: at (-1.800, -3.124, -3.844); force (-1.815, 1.898, 0.442)
H28: at (-3.527, -2.605, -3.628); force (-1.525, -0.404, 0.092)
H29: at (-2.414, -1.649, -4.604); force (-0.260, 0.481, -0.332)
H30: at (-4.129, -0.853, -2.034); force (1.216, 0.488, 0.617)
H31: at (-3.388, 0.556, -0.068); force (0.853, -0.637, -0.409)
H32: at (-0.872, -0.892, 2.370); force (-0.311, 0.620, -0.421)
H33: at (1.126, -0.501, 3.416); force (0.494, 0.170, -0.087)

Bond to hydrogen, length, relaxed length, force on H away from its neighbour:
C1–H16 1.101 1.091 -0.220
C1–H17 1.050 1.089 1.513
C1–H18 1.145 1.089 -1.396
C2–H19 1.025 1.093 2.705
C2–H20 1.073 1.093 0.602
C3–H21 1.117 1.098 -0.626
C4–H22 1.104 1.085 -0.436
C5–H23 1.054 1.085 0.959
C6–H24 1.064 1.096 1.149
C8–H25 1.092 1.083 -0.257
C9–H26 1.149 1.082 -1.890
C11–H27 1.212 1.089 -2.654
C11–H28 1.043 1.088 1.565
C11–H29 1.075 1.091 0.490
C12–H30 1.126 1.083 -1.374
C13–H31 1.125 1.083 -1.129
C14–H32 1.102 1.084 -0.509
C15–H33 1.080 1.085 -0.053

# CC(=O)/C=C/[C@@H](C=O)[C@@H]1CO1

Energy above the relaxed shape: 0.398 eV

C1: at (2.952, 0.295, -1.083); force (0.351, -0.043, -0.054)
C2: at (2.751, -0.625, 0.083); force (1.162, -0.658, 1.019)
O3: at (3.672, -1.304, 0.560); force (-1.057, 0.834, -0.825)
C4: at (1.434, -0.679, 0.718); force (-1.099, 0.737, -0.585)
C5: at (0.386, 0.066, 0.285); force (-0.805, -2.838, 3.177)
C6: at (-1.020, -0.074, 0.939); force (2.457, 2.132, 0.434)
C7: at (-1.584, 1.340, 1.244); force (-0.073, -0.206, -0.739)
O8: at (-1.334, 2.302, 0.536); force (-0.292, -0.879, 1.000)
C9: at (-1.938, -0.769, 0.065); force (-1.124, -2.532, -1.928)
C10: at (-2.595, -0.171, -1.103); force (0.059, 1.577, 0.589)
O11: at (-3.320, -0.435, 0.137); force (0.094, 0.047, -0.548)
H12: at (2.322, 0.016, -1.920); force (-0.132, -0.077, -0.106)
H13: at (3.989, 0.209, -1.369); force (0.202, 0.090, -0.179)
H14: at (2.728, 1.330, -0.828); force (-0.027, -0.050, 0.094)
H15: at (1.336, -1.350, 1.553); force (-0.012, -0.182, 0.157)
H16: at (0.463, 0.725, -0.480); force (0.224, 1.850, -2.232)
H17: at (-0.900, -0.626, 1.861); force (-0.093, -0.082, 0.369)
H18: at (-2.312, 1.350, 2.087); force (0.365, 0.414, -0.300)
H19: at (-1.777, -1.876, -0.047); force (-0.007, 1.082, 0.350)
H20: at (-2.444, 0.923, -1.276); force (-0.143, -1.071, 0.068)
H21: at (-2.864, -0.756, -1.974); force (-0.051, -0.149, 0.239)

Bond to hydrogen, length, relaxed length, force on H away from its neighbour:
C1–H12 1.084 1.090 0.178
C1–H13 1.079 1.085 0.234
C1–H14 1.089 1.090 -0.020
C4–H15 1.076 1.083 0.236
C5–H16 1.013 1.084 2.907
C6–H17 1.081 1.093 0.346
C7–H18 1.114 1.099 -0.462
C9–H19 1.124 1.085 -1.101
C10–H20 1.118 1.084 -1.078
C10–H21 1.083 1.080 -0.099

# N#C[C@@](N)(CO)C[SiH3]

Energy above the relaxed shape: 7.693 eV

N1: at (3.127, -1.328, 0.282); force (-8.978, 6.077, -1.623)
C2: at (2.021, -0.594, 0.094); force (21.672, -13.919, 3.890)
C3: at (0.988, 0.012, -0.091); force (-15.835, 6.466, 2.099)
N4: at (1.133, 1.459, 0.323); force (-3.308, -6.637, -7.761)
C5: at (0.349, -0.224, -1.449); force (0.313, -1.879, -1.201)
O6: at (-0.814, 0.575, -1.694); force (-1.151, -8.016, -2.651)
C7: at (-0.183, -0.660, 1.044); force (-2.741, 5.901, -8.732)
Si8: at (-2.034, -0.170, 0.926); force (-1.520, 1.325, -3.006)
H9: at (0.812, 1.674, 1.101); force (-2.751, 2.697, 8.661)
H10: at (1.862, 1.692, -0.135); force (6.242, 3.497, -2.470)
H11: at (1.249, 0.037, -1.975); force (-0.107, 0.650, -2.022)
H12: at (0.217, -1.352, -1.719); force (-0.219, 2.080, 0.942)
H13: at (-0.464, 1.276, -1.365); force (2.360, 8.280, 3.173)
H14: at (-0.056, -1.581, 1.037); force (1.057, -8.404, -0.321)
H15: at (0.003, -0.327, 1.875); force (2.890, 3.508, 8.907)
H16: at (-2.330, 1.444, 0.587); force (0.690, -2.185, 0.754)
H17: at (-2.921, -0.530, 2.061); force (0.653, 0.011, 0.307)
H18: at (-2.740, -0.900, -0.268); force (0.731, 0.548, 1.053)

Bond to hydrogen, length, relaxed length, force on H away from its neighbour:
N4–H9 0.869 1.012 9.441
N4–H10 0.892 1.013 7.284
C5–H11 1.075 1.094 1.058
C5–H12 1.167 1.089 -2.203
O6–H13 0.850 0.965 9.031
C7–H14 0.930 1.093 8.472
C7–H15 0.914 1.093 9.960
Si8–H16 1.676 1.472 -2.379
Si8–H17 1.485 1.481 -0.158
Si8–H18 1.567 1.470 -1.387